## Enthalpies of isomers (calculated, gas phase, 298.15 K, machine-learned potential, ±0.2 kcal/mol)

### C13H14F2O

| isomer | enthalpy above the lowest of these (kcal/mol) |
| --- | --- |
| COc1ccc(/C=C\[C@H]2C[C@H]2C(F)F)cc1 | 1.2 |
| COc1ccc(/C=C/[C@H]2C[C@H]2C(F)F)cc1 | 0.2 |
| COc1ccc(/C=C\[C@H]2C[C@@H]2C(F)F)cc1 | 0.2 |
| COc1ccc(/C=C/[C@H]2C[C@@H]2C(F)F)cc1 | 0.0 |

### C4H3F3N2O

| isomer | enthalpy above the lowest of these (kcal/mol) |
| --- | --- |
| N#CC/N=C/OC(F)(F)F | 0.9 |
| N#CC/N=C\OC(F)(F)F | 0.0 |